Enthalpies of isomers, calculated (isolated molecules, 298.15 K)

**C7H9ClF3NO (±2 kJ/mol)**

{"isomer": "O/N=C/[C@H]1C[C@@H](Cl)C[C@@H]1C(F)(F)F", "delta_h_relative_to_the_lowest_isomer_listed_kj_per_mol": 0}
{"isomer": "C=C[C@H](CCl)N/C=C\\OC(F)(F)F", "delta_h_relative_to_the_lowest_isomer_listed_kj_per_mol": 13}

**C6H7N3O2 (±0.9 kJ/mol)**

{"isomer": "CC(=O)N/C=N\\C(=O)CC#N", "delta_h_relative_to_the_lowest_isomer_listed_kj_per_mol": 0}
{"isomer": "CC(=O)N/C=N/C(=O)CC#N", "delta_h_relative_to_the_lowest_isomer_listed_kj_per_mol": 6}

**C3H5BrOS2 (±1.4 kJ/mol)**

{"isomer": "O=CCSSCBr", "delta_h_relative_to_the_lowest_isomer_listed_kj_per_mol": 0}
{"isomer": "S=C(CBr)OCS", "delta_h_relative_to_the_lowest_isomer_listed_kj_per_mol": 22}